# Geometry and vibrations (computed, gas phase, Å, at the energy minimum)

## C1C[C@@H]2CC[C@@H]2[C@@H]2C[C@H]12, C9H14

23
C1C[C@@H]2CC[C@@H]2[C@@H]2C[C@H]12
H 1.9747 0.9505 -1.9150
C 0.8517 -0.7200 0.4428
C -1.6881 -1.2133 -0.0688
C -1.3578 1.2691 0.6642
H -1.5232 -0.8913 -1.0868
H -1.0781 1.8075 1.5744
C 1.0442 0.7889 0.1362
H 2.0952 -1.8789 -1.0569
H -0.5143 -1.9863 1.6125
C -0.2396 1.4294 -0.3625
C 1.4185 -1.0321 -0.9637
C -1.6277 -0.1776 1.0159
H 1.5830 -1.0228 1.1935
H -2.3051 -0.3221 1.8469
H 1.4528 1.3819 0.9562
H -2.2751 1.7307 0.2929
H 3.0604 0.3859 -0.6311
C 2.0301 0.3883 -0.9834
H 0.6223 -1.1394 -1.6990
C -0.5150 -1.1913 0.8789
H -0.5372 0.9744 -1.3109
H -2.3993 -2.0190 0.0348
H -0.0721 2.4874 -0.5712

Frequencies (harmonic, cm-1): 132, 208, 280, 338, 353, 388, 450, 557, 618, 647, 737, 773, 802, 840, 868, 890, 920, 950, 958, 978, 981, 1011, 1026, 1052, 1082, 1106, 1124, 1130, 1135, 1166, 1198, 1222, 1238, 1250, 1258, 1264, 1289, 1296, 1338, 1373, 1380, 1395, 1399, 1425, 1486, 1495, 1496, 1506, 1518, 3020, 3031, 3045, 3055, 3061, 3063, 3068, 3078, 3108, 3126, 3142, 3152, 3163, 3228
Zero-point energy: 554.3 kJ/mol
Entropy at 298.15 K (vibrations below 60 cm^-1 counted as 60): 349.5 J/(mol K)
Rotational constants (GHz): 2.795, 1.648, 1.257

## C1C[C@@H]2C[C@@H]2[C@H]2CC[C@@H]12, C9H14

23
C1C[C@@H]2C[C@@H]2[C@H]2CC[C@@H]12
C 0.1310 1.5067 -0.7357
C -1.2989 1.2185 -0.2880
H 0.2997 -2.7369 -0.3356
C -0.2502 -0.6202 1.2670
H -1.8396 0.7317 -1.1026
H 0.2529 1.4003 2.0212
C -0.4733 0.6047 2.1142
H -2.3655 -0.0060 1.1846
C 0.4626 -0.9325 -1.6924
H -1.8193 2.1583 -0.0919
H -0.5514 -1.5577 1.7186
C -1.3699 0.3388 0.9379
H 1.9486 -2.2760 -0.7992
H 0.8915 -1.0375 -2.6869
H -0.8784 0.4760 3.1064
H 1.8747 -0.6613 1.0278
C 0.9678 0.2442 -0.8241
C 0.9825 -0.7150 0.4022
H 0.1121 2.0037 -1.7083
H 1.9929 0.4917 -1.1034
H 0.6052 2.2061 -0.0429
H -0.6229 -0.9373 -1.7755
C 0.9477 -1.9001 -0.5931

Frequencies (harmonic, cm-1): 103, 202, 254, 326, 351, 383, 497, 518, 632, 667, 738, 760, 773, 846, 870, 903, 910, 935, 961, 965, 991, 1016, 1049, 1071, 1081, 1104, 1118, 1119, 1147, 1183, 1201, 1224, 1226, 1252, 1264, 1268, 1284, 1309, 1345, 1356, 1381, 1397, 1406, 1426, 1482, 1492, 1497, 1509, 1513, 3026, 3031, 3046, 3057, 3060, 3064, 3070, 3074, 3109, 3128, 3137, 3140, 3157, 3226
Zero-point energy: 554.0 kJ/mol
Entropy at 298.15 K (vibrations below 60 cm^-1 counted as 60): 352.4 J/(mol K)
Rotational constants (GHz): 2.612, 1.726, 1.320

## CC(=O)NC[C@@H](F)OC(C)=O, C6H10FNO3

21
CC(=O)NC[C@@H](F)OC(C)=O
C -1.7718 -1.6940 -3.0269
F 1.0222 -1.3682 0.7272
O 0.9963 0.7878 1.3730
C 1.2746 1.8514 3.4498
C -1.2643 -0.5887 -2.1372
H 0.5857 -1.4613 -2.0769
C 0.5422 0.8105 2.6648
H 1.0905 2.8300 3.0108
H -2.3270 -2.4033 -2.4157
C 0.6329 0.2896 -0.8904
C 0.3981 -0.1563 0.5327
H 0.1637 1.2596 -1.0329
H -2.4565 -1.2674 -3.7534
H -0.6529 -0.2861 0.7759
O -0.3249 0.0908 3.0675
H -0.9716 -2.2214 -3.5414
H 0.9352 1.8334 4.4786
H 2.3442 1.6621 3.3989
N 0.0649 -0.6389 -1.8350
O -1.9859 0.2942 -1.7099
H 1.7043 0.3763 -1.0593

Frequencies (harmonic, cm-1): 32, 41, 46, 63, 69, 90, 113, 181, 250, 297, 321, 386, 438, 468, 514, 554, 613, 614, 663, 688, 842, 910, 944, 1004, 1016, 1061, 1073, 1099, 1124, 1140, 1168, 1252, 1279, 1306, 1354, 1405, 1407, 1414, 1443, 1467, 1479, 1480, 1487, 1496, 1554, 1753, 1834, 3058, 3068, 3087, 3137, 3137, 3144, 3154, 3160, 3186, 3663
Zero-point energy: 436.8 kJ/mol
Entropy at 298.15 K (vibrations below 60 cm^-1 counted as 60): 476.9 J/(mol K)
Rotational constants (GHz): 2.534, 0.491, 0.476